Tautomers (calculated, isolated molecules, 298.15 K, ±1.7 kJ/mol)

tautomer A,tautomer B,ΔH (A to B) (kJ/mol),ΔG (A to B) (kJ/mol)
C=C(O)c1ccc(Cl)o1,CC(=O)c1ccc(Cl)o1,-50,-52
C=C(O)c1ccc(F)o1,CC(=O)c1ccc(F)o1,-51,-53
C=C(O)C1C=CC(=N)O1,CC(=O)c1ccc(N)o1,-76,-79
CC(O)=C1C=CC(=N)O1,CC(=O)c1ccc(N)o1,-35,-39
CC(=O)C1C=CC(=N)O1,CC(=O)c1ccc(N)o1,-27,-28
C=C(O)c1ccc(N)o1,CC(=O)c1ccc(N)o1,-55,-57
C=C(O)c1ccc(N=[N+]=[N-])o1,CC(=O)c1ccc(N=[N+]=[N-])o1,-51,-53
C=C(O)c1ccc(S(C)(=O)=O)o1,CC(=O)c1ccc(S(C)(=O)=O)o1,-45,-47
C=C(O)c1ccco1,CC(=O)c1ccco1,-50,-52
CC(C)C1=CCC(=N)O1,CC(C)c1ccc(N)o1,-6,-8
CC(C)C1=CCC(=S)O1,CC(C)c1ccc(S)o1,-14,-16
CC=C1C=CC(C(=O)OC)O1,CCc1ccc(C(=O)OC)o1,-70,-69
CC=c1ccc(=C(O)OC)o1,CCc1ccc(C(=O)OC)o1,-148,-145
CCC1=CCC(=NC(C)=O)O1,CCc1ccc(NC(C)=O)o1,-36,-39
C=C(O)Nc1ccc(CC)o1,CCc1ccc(NC(C)=O)o1,-101,-102
CCc1ccc(N=C(C)O)o1,CCc1ccc(NC(C)=O)o1,-28,-32
C=C(O)N=C1CC=C(CC)O1,CCc1ccc(NC(C)=O)o1,-110,-115
C=C(O)Oc1ccc(CC)o1,CCc1ccc(OC(C)=O)o1,-102,-104
CCC1=CCC(=S)O1,CCc1ccc(S)o1,-14,-16